# Calculated geometry (gas phase, Å, at the energy minimum)

33
C13H18O2
C 1.233 -4.714 -1.171
C -0.955 2.539 -0.105
H -2.307 4.040 -0.881
H -1.413 2.087 -2.168
H -0.366 0.893 -1.396
C 0.385 -3.659 -1.476
H 2.666 -5.476 0.238
C 0.284 3.370 -0.431
H 1.302 -5.567 -1.830
H 0.111 3.951 -1.338
C 1.999 -4.662 -0.008
C 0.249 0.728 1.272
H -3.067 2.917 0.251
H -0.208 -3.685 -2.380
O 1.032 -1.470 1.410
C -2.153 3.475 0.039
H -0.586 2.515 2.022
C -0.798 1.787 1.233
H -1.995 4.188 0.849
H 1.158 2.742 -0.585
H -1.021 -0.987 1.301
C -0.022 -0.578 1.298
C 0.290 -2.553 -0.634
C -1.221 1.551 -1.237
H 2.106 0.411 1.356
C 1.909 -3.572 0.845
H 2.490 -3.518 1.755
O 1.533 1.184 1.296
H -0.353 -1.723 -0.886
H 0.509 4.065 0.379
C 1.052 -2.523 0.527
H -1.753 1.316 1.475
H -2.093 0.929 -1.020
SMILES: CC(C)(C)C/C(O)=C/Oc1ccccc1

33
C13H18O2
C -0.169 1.580 -0.422
C -2.456 2.046 0.459
H -0.518 0.673 -0.918
H -0.948 -2.545 0.658
H 0.656 -2.536 -3.648
H 0.255 0.660 2.101
C 2.624 -2.469 -2.801
C -1.306 -0.599 1.456
C 0.591 -1.994 -1.580
C 2.733 -1.866 -0.466
H -3.065 2.239 1.343
H -2.572 2.887 -0.227
H -2.896 -1.672 1.462
H 0.886 1.444 -0.181
H 0.578 3.073 1.743
O -2.638 -0.785 1.728
H -0.577 4.002 0.783
C 1.344 -1.757 -0.435
H -2.849 1.154 -0.027
H 4.443 -2.305 -1.668
H 3.291 -1.674 0.439
O 0.800 -1.395 0.768
C -0.806 0.745 1.866
C 3.366 -2.219 -1.648
H -0.483 -1.883 -1.560
C -0.986 1.876 0.832
C -0.475 3.163 1.473
C 1.242 -2.353 -2.759
H -1.038 3.399 2.378
H 3.120 -2.749 -3.719
H -0.254 2.405 -1.131
H -1.332 1.020 2.783
C -0.559 -1.566 0.918
SMILES: CC(C)(C)C/C(O)=C\Oc1ccccc1

32
C13H17ClO
C 0.608 -0.874 -1.470
C -0.163 -2.352 2.002
H 1.924 -1.266 -2.797
C -0.093 -1.544 -0.332
H 1.094 2.851 -0.993
H 1.472 0.455 0.836
H 1.379 -0.157 2.490
H 2.699 -1.675 0.196
C 0.035 2.644 -0.909
C -0.807 3.615 -0.385
H 1.940 -3.243 0.447
H 0.328 -2.386 2.975
Cl -3.224 4.545 0.385
H -3.743 1.936 -0.606
C -1.825 1.164 -1.210
C -2.682 2.122 -0.682
C 0.475 0.398 -1.875
H -0.088 0.364 1.652
H -1.047 -1.053 -0.152
H -0.300 -2.574 -0.631
H -1.144 -1.893 2.134
H 1.133 0.747 -2.667
C -0.452 1.398 -1.315
C 0.683 -1.562 1.005
H 2.525 -2.314 1.833
C -2.163 3.341 -0.268
H -2.233 0.228 -1.564
C 0.871 -0.139 1.524
O 1.488 -1.730 -2.077
H -0.422 4.572 -0.067
H -0.309 -3.379 1.662
C 2.043 -2.238 0.857
SMILES: CC(C)(C)C/C(O)=C\c1ccc(Cl)cc1

32
C13H18O
H -0.070 4.632 -0.959
H 1.199 1.939 1.280
H -1.405 -5.424 -0.189
H 0.524 -1.419 1.960
C 0.478 1.262 -1.377
H 1.144 3.833 -1.962
C -0.964 -4.553 0.275
H -0.575 3.583 -2.286
C -0.379 -4.655 1.535
H 1.804 -1.079 0.361
C 0.165 3.712 -1.495
H -1.431 -3.263 -1.373
H -0.363 -5.603 2.053
H -1.326 -0.707 -1.146
C 0.160 2.520 -0.540
H -1.267 1.549 0.782
H -1.461 3.301 0.656
H -0.292 1.163 -2.144
H 2.210 2.793 0.120
H -1.991 2.255 -0.664
C 0.145 -2.302 1.460
C 0.557 -0.024 -0.621
C -0.444 -0.919 -0.556
C 1.208 2.744 0.547
C -0.980 -3.336 -0.391
H 0.604 -3.586 3.114
C 0.170 -3.524 2.126
O 1.771 -0.196 -0.023
C -0.414 -2.189 0.181
H 1.434 1.414 -1.884
H 1.010 3.683 1.065
C -1.221 2.395 0.097
SMILES: CC(C)(C)C/C(O)=C/c1ccccc1